# Isomers, computed (isolated molecules, 298.15 K, ±0.011 eV)

## C13H16O2S

isomer	enthalpy above the lowest of these (eV)
CS(=O)(=O)/C=C(/Cc1ccccc1)C1CC1	0.027
CS(=O)(=O)/C=C(\Cc1ccccc1)C1CC1	0.000

## C16H16FN5Si

isomer	enthalpy above the lowest of these (eV)
C[Si](C)(C)c1cc2ccccc2c(/N=C/c2nncc(F)n2)n1	0.000
C[Si](C)(C)c1cc2ccccc2c(/N=C\c2nncc(F)n2)n1	0.087

## C12H21NO2S2

isomer	enthalpy above the lowest of these (eV)
NC[C@H]1CC[C@@H](OC(=O)[C@@H]2CCCCS2)SC1	0.000
NC[C@H]1CC[C@H](OC(=O)[C@@H]2CCCCS2)SC1	0.128
NC[C@H]1CC[C@H](OC(=O)[C@H]2CCCCS2)SC1	0.043

## C18H22F3NOS

isomer	enthalpy above the lowest of these (eV)
C[C@H]1COCN1[C@](C)(/C=C/[C@H]1Cc2ccccc2CS1)C(F)(F)F	0.026
C[C@H]1COCN1[C@](C)(/C=C\[C@H]1Cc2ccccc2CS1)C(F)(F)F	0.233
C[C@H]1COCN1[C@](C)(/C=C/[C@@H]1Cc2ccccc2CS1)C(F)(F)F	0.000
C[C@H]1COCN1[C@](C)(/C=C\[C@@H]1Cc2ccccc2CS1)C(F)(F)F	0.097

## C12H16S

isomer	enthalpy above the lowest of these (eV)
C[C@H](c1ccccc1)[C@@H]1CCSC1	0.009
C[C@H](c1ccccc1)[C@H]1CCSC1	0.000

## C3H9NOSSi

isomer	enthalpy above the lowest of these (eV)
CSC/C([SiH3])=N\O	0.047
CSC/C([SiH3])=N/O	0.000